**Proton affinities, calculated (gas phase, 298.15 K, ±2 kJ/mol)**

**OB(O)C1CCC(F)C1**

{"ion_formed": "OB([OH2+])C1CCC(F)C1", "atom": "O", "proton_affinity_kj_per_mol": 751.0}

**OB(O)C1CCCC1**

{"ion_formed": "OB([OH2+])C1CCCC1", "atom": "O", "proton_affinity_kj_per_mol": 774.4}

**OC1CCC(C2CC2)C1**

{"ion_formed": "[OH2+]C1CCC(C2CC2)C1", "atom": "O", "proton_affinity_kj_per_mol": 840.3}

**OC1CCC(F)C1**

{"ion_formed": "[OH2+]C1CCC(F)C1", "atom": "O", "proton_affinity_kj_per_mol": 822.2}

**OC1CCC(OC(F)(F)F)C1**

{"ion_formed": "[OH2+]C1CCC(OC(F)(F)F)C1", "atom": "O", "proton_affinity_kj_per_mol": 817.8}

**OC1CCC(c2cccs2)C1**

{"ion_formed": "[OH2+]C1CCC(c2cccs2)C1", "atom": "O", "proton_affinity_kj_per_mol": 841.9}

**OCC1CCC(C(F)(F)F)C1**

{"ion_formed": "[OH2+]CC1CCC(C(F)(F)F)C1", "atom": "O", "proton_affinity_kj_per_mol": 804.7}

**OCC1CCC(C2CCC2)C1**

{"ion_formed": "[OH2+]CC1CCC(C2CCC2)C1", "atom": "O", "proton_affinity_kj_per_mol": 803.2}